# Conformers of C=CC/C=N\C(=O)C[C@H]1CO1, calculated (isolated molecules, atoms numbered as in the SMILES, hydrogens last, from a machine-learned potential, ±0.4 kJ/mol)

conformer: shape, relative energy (kJ/mol)
- 1: C1-C2-C3-C4 -108°; C2-C3-C4-N5 -125°; C4-N5-C6-O7 -72°; N5-C6-C8-C9 -39°; C6-C8-C9-C10 -134°, 0.00
- 2: C1-C2-C3-C4 111°; C2-C3-C4-N5 97°; C4-N5-C6-O7 -71°; N5-C6-C8-C9 -39°; C6-C8-C9-C10 -133°, 0.51
- 3: C1-C2-C3-C4 -113°; C2-C3-C4-N5 116°; C4-N5-C6-O7 84°; N5-C6-C8-C9 153°; C6-C8-C9-C10 -146°, 0.65
- 4: C1-C2-C3-C4 -112°; C2-C3-C4-N5 -97°; C4-N5-C6-O7 77°; N5-C6-C8-C9 139°; C6-C8-C9-C10 -144°, 1.50
- 5: C1-C2-C3-C4 112°; C2-C3-C4-N5 100°; C4-N5-C6-O7 -68°; N5-C6-C8-C9 -177°; C6-C8-C9-C10 94°, 4.81